Vibrations (computed, isolated molecules, harmonic)

**CC#C[C@](O)(C#N)CCOC, C8H11NO2**

Harmonic vibrations (cm^-1): 6, 35, 69, 76, 100, 154, 166, 208, 233, 269, 278, 318, 339, 372, 445, 491, 527, 553, 583, 616, 680, 848, 912, 963, 976, 1056, 1058, 1065, 1131, 1138, 1168, 1188, 1209, 1232, 1274, 1301, 1371, 1419, 1430, 1464, 1470, 1490, 1490, 1491, 1502, 1514, 1532, 2280, 2329, 3003, 3014, 3044, 3054, 3069, 3078, 3124, 3130, 3132, 3153, 3684
Zero-point energy: 111.9 kcal/mol
Entropy at 298.15 K (vibrations below 60 cm^-1 counted as 60): 473.0 J/(mol K)
Rotational constants (GHz): 2.188, 0.557, 0.511

**CC#C[C@](O)(C#N)Cc1ccc(F)cc1, C12H10FNO**

Harmonic vibrations (cm^-1): 20, 26, 48, 67, 79, 102, 144, 197, 210, 271, 292, 309, 328, 330, 370, 421, 426, 461, 493, 506, 536, 540, 639, 646, 663, 734, 792, 829, 847, 862, 870, 956, 977, 990, 1036, 1049, 1057, 1058, 1081, 1117, 1166, 1180, 1236, 1267, 1278, 1323, 1341, 1344, 1374, 1419, 1451, 1488, 1489, 1490, 1555, 1644, 1661, 2285, 2321, 3053, 3068, 3126, 3129, 3133, 3185, 3189, 3216, 3218, 3819
Zero-point energy: 118.4 kcal/mol
Entropy at 298.15 K (vibrations below 60 cm^-1 counted as 60): 512.6 J/(mol K)
Rotational constants (GHz): 0.853, 0.396, 0.323

**CC#C[C@](O)(C#N)Cc1ccc(N)cc1, C12H12N2O**

Harmonic vibrations (cm^-1): 11, 27, 47, 67, 79, 101, 143, 191, 208, 269, 280, 290, 308, 322, 331, 362, 401, 419, 460, 494, 506, 536, 542, 626, 643, 652, 664, 744, 798, 829, 846, 860, 864, 952, 972, 988, 1035, 1048, 1055, 1058, 1076, 1101, 1145, 1165, 1202, 1240, 1280, 1307, 1339, 1346, 1361, 1374, 1418, 1474, 1487, 1490, 1491, 1562, 1634, 1658, 1677, 2284, 2321, 3052, 3063, 3121, 3129, 3131, 3168, 3172, 3185, 3189, 3567, 3669, 3820
Zero-point energy: 134.0 kcal/mol
Entropy at 298.15 K (vibrations below 60 cm^-1 counted as 60): 521.8 J/(mol K)
Rotational constants (GHz): 0.851, 0.405, 0.329

**CC#CC[C@](O)(Br)C#N, C6H6BrNO**

Harmonic vibrations (cm^-1): 24, 49, 70, 134, 167, 193, 252, 306, 314, 374, 384, 418, 475, 490, 581, 627, 773, 867, 990, 1045, 1056, 1060, 1170, 1190, 1259, 1335, 1419, 1428, 1471, 1491, 1491, 2298, 2321, 3054, 3055, 3121, 3132, 3132, 3723
Zero-point energy: 66.8 kcal/mol
Entropy at 298.15 K (vibrations below 60 cm^-1 counted as 60): 432.5 J/(mol K)
Rotational constants (GHz): 1.669, 0.738, 0.579